Computed geometry of C(=C/Oc1ccccc1)/C=N\c1ccncc1, C14H12N2O (isolated molecules, Å, at the energy minimum):

Rotational constants (GHz): 1.753, 0.153, 0.148

29
C(=C/Oc1ccccc1)/C=N\c1ccncc1 C14H12N2O
C 0.7269 0.0761 0.1018
C -0.5516 0.2810 0.4465
O -1.4459 0.8262 -0.4148
C -2.7844 0.6171 -0.1526
C -3.2529 -0.5647 0.4057
C -4.6207 -0.7129 0.6197
C -5.5039 0.2989 0.2666
C -5.0167 1.4691 -0.3096
C -3.6550 1.6351 -0.5199
C 1.2352 0.3391 -1.2354
N 2.4442 0.1918 -1.6308
C 3.4179 -0.2474 -0.7213
C 4.1433 0.6584 0.0496
C 5.1345 0.1715 0.8905
N 5.4504 -1.1208 1.0125
C 4.7519 -1.9740 0.2579
C 3.7425 -1.5983 -0.6175
H 1.3973 -0.2988 0.8607
H -0.9286 0.0661 1.4387
H -2.5686 -1.3644 0.6499
H -4.9916 -1.6300 1.0543
H -6.5640 0.1758 0.4323
H -5.6983 2.2588 -0.5912
H -3.2549 2.5370 -0.9597
H 0.5200 0.6870 -1.9734
H 3.9368 1.7172 -0.0115
H 5.7055 0.8588 1.5017
H 5.0133 -3.0197 0.3591
H 3.2175 -2.3339 -1.2097